Conformers (calculated, isolated molecules, atoms numbered as in the SMILES, hydrogens last, from a machine-learned potential, ±0.1 kcal/mol)

COO[C@@H]1CCC[C@H]1OC

conformer	shape	relative energy (kcal/mol)
1	C1-O2-O3-C4 -149°; O2-O3-C4-C5 -172°; C7-C8-O9-C10 -166°	0.00
2	C1-O2-O3-C4 111°; O2-O3-C4-C5 -180°; C7-C8-O9-C10 -163°	0.16
3	C1-O2-O3-C4 109°; O2-O3-C4-C5 -178°; C7-C8-O9-C10 -78°	0.30
4	C1-O2-O3-C4 149°; O2-O3-C4-C5 -65°; C7-C8-O9-C10 -171°	1.20
5	C1-O2-O3-C4 144°; O2-O3-C4-C5 55°; C7-C8-O9-C10 -170°	1.40

COP(=O)(OC)[C@@H]1CCC[C@H]1Br

conformer	shape	relative energy (kcal/mol)
1	C1-O2-P3-O4 -41°; O2-P3-O5-C6 77°; O2-P3-C7-C8 175°	0.00
2	C1-O2-P3-O4 37°; O2-P3-O5-C6 -75°; O2-P3-C7-C8 -68°	0.57
3	C1-O2-P3-O4 40°; O2-P3-O5-C6 -54°; O2-P3-C7-C8 -69°	0.78
4	C1-O2-P3-O4 178°; O2-P3-O5-C6 81°; O2-P3-C7-C8 -62°	1.16
5	C1-O2-P3-O4 47°; O2-P3-O5-C6 160°; O2-P3-C7-C8 44°	1.85

COP(=O)(OC)[C@@H]1CCC[C@H]1C(N)=O

conformer	shape	relative energy (kcal/mol)
1	C1-O2-P3-O4 49°; O2-P3-O5-C6 161°; O2-P3-C7-C8 50°; C10-C11-C12-N13 -173°; C11-C12-N13-H29 -9°; hydrogen bond N13-H···O4 1.98 Å	0.00
2	C1-O2-P3-O4 -23°; O2-P3-O5-C6 71°; O2-P3-C7-C8 48°; C10-C11-C12-N13 -174°; C11-C12-N13-H29 -173°; hydrogen bond N13-H···O4 1.99 Å	0.06
3	C1-O2-P3-O4 39°; O2-P3-O5-C6 -47°; O2-P3-C7-C8 46°; C10-C11-C12-N13 -170°; C11-C12-N13-H29 -10°; hydrogen bond N13-H···O4 1.98 Å	2.12
4	C1-O2-P3-O4 50°; O2-P3-O5-C6 143°; O2-P3-C7-C8 176°; C10-C11-C12-N13 -171°; C11-C12-N13-H29 -10°	2.87

COP(=O)(OC)[C@@H]1CCC[C@@H]1Cc1ccccc1

conformer	shape	relative energy (kcal/mol)
1	C1-O2-P3-O4 37°; O2-P3-O5-C6 -74°; O2-P3-C7-C8 -69°; C10-C11-C12-C13 171°; C11-C12-C13-C14 103°	0.00
2	C1-O2-P3-O4 -19°; O2-P3-O5-C6 74°; O2-P3-C7-C8 -59°; C10-C11-C12-C13 61°; C11-C12-C13-C14 -99°	0.16
3	C1-O2-P3-O4 -42°; O2-P3-O5-C6 77°; O2-P3-C7-C8 -178°; C10-C11-C12-C13 178°; C11-C12-C13-C14 -32°	0.44
4	C1-O2-P3-O4 -21°; O2-P3-O5-C6 77°; O2-P3-C7-C8 -57°; C10-C11-C12-C13 63°; C11-C12-C13-C14 77°	0.49
5	C1-O2-P3-O4 -9°; O2-P3-O5-C6 -71°; O2-P3-C7-C8 -161°; C10-C11-C12-C13 175°; C11-C12-C13-C14 162°	1.48

COP(=O)(OC)[C@@H]1CCC[C@@H]1S

conformer	shape	relative energy (kcal/mol)
1	C1-O2-P3-O4 -28°; O2-P3-O5-C6 76°; O2-P3-C7-C8 -61°; C10-C11-S12-H27 -152°	0.00
2	C1-O2-P3-O4 56°; O2-P3-O5-C6 142°; O2-P3-C7-C8 -42°; C10-C11-S12-H27 -52°	0.30
3	C1-O2-P3-O4 49°; O2-P3-O5-C6 156°; O2-P3-C7-C8 171°; C10-C11-S12-H27 -169°	1.18
4	C1-O2-P3-O4 -55°; O2-P3-O5-C6 -131°; O2-P3-C7-C8 -67°; C10-C11-S12-H27 -54°	1.26
5	C1-O2-P3-O4 4°; O2-P3-O5-C6 168°; O2-P3-C7-C8 30°; C10-C11-S12-H27 174°	1.52

COP(=O)(OC)[C@@H]1CCC[C@H]1S

conformer	shape	relative energy (kcal/mol)
1	C1-O2-P3-O4 -46°; O2-P3-O5-C6 -160°; O2-P3-C7-C8 65°; C10-C11-S12-H27 -170°	0.00
2	C1-O2-P3-O4 -49°; O2-P3-O5-C6 -148°; O2-P3-C7-C8 -179°; C10-C11-S12-H27 -179°	0.00
3	C1-O2-P3-O4 49°; O2-P3-O5-C6 158°; O2-P3-C7-C8 -62°; C10-C11-S12-H27 -66°	0.12
4	C1-O2-P3-O4 -47°; O2-P3-O5-C6 -166°; O2-P3-C7-C8 58°; C10-C11-S12-H27 -68°	0.74
5	C1-O2-P3-O4 -34°; O2-P3-O5-C6 -103°; O2-P3-C7-C8 -177°; C10-C11-S12-H27 173°	0.77